Conformers (calculated, isolated molecules, atoms numbered as in the SMILES, hydrogens last, from a machine-learned potential, ±0.4 kJ/mol):

O=C(S)CCC(=O)C1CC1:

conformer  shape                                                                                     relative energy (kJ/mol)
1          O1-C2-S3-H11 -3°; O1-C2-C4-C5 -20°; C2-C4-C5-C6 -68°; C4-C5-C6-O7 -6°; C5-C6-C8-C9 -143°  0.0
2          O1-C2-S3-H11 -2°; O1-C2-C4-C5 -20°; C2-C4-C5-C6 -67°; C4-C5-C6-O7 -9°; C5-C6-C8-C9 -139°  0.1
3          O1-C2-S3-H11 0°; O1-C2-C4-C5 1°; C2-C4-C5-C6 180°; C4-C5-C6-O7 0°; C5-C6-C8-C9 147°       2.8
4          O1-C2-S3-H11 -178°; O1-C2-C4-C5 13°; C2-C4-C5-C6 70°; C4-C5-C6-O7 10°; C5-C6-C8-C9 -148°  3.7
5          O1-C2-S3-H11 -180°; O1-C2-C4-C5 0°; C2-C4-C5-C6 180°; C4-C5-C6-O7 0°; C5-C6-C8-C9 -147°   5.3

O=COCC[C@@H]1CO1:

conformer  shape                                                                  relative energy (kJ/mol)
1          O1-C2-O3-C4 -1°; C2-O3-C4-C5 82°; O3-C4-C5-C6 62°; C4-C5-C6-C7 141°    0.0
2          O1-C2-O3-C4 -1°; C2-O3-C4-C5 179°; O3-C4-C5-C6 64°; C4-C5-C6-C7 142°   0.2
3          O1-C2-O3-C4 0°; C2-O3-C4-C5 -81°; O3-C4-C5-C6 -178°; C4-C5-C6-C7 141°  0.6
4          O1-C2-O3-C4 0°; C2-O3-C4-C5 -178°; O3-C4-C5-C6 66°; C4-C5-C6-C7 -95°   2.5
5          O1-C2-O3-C4 0°; C2-O3-C4-C5 81°; O3-C4-C5-C6 171°; C4-C5-C6-C7 141°    3.5

CC(=O)NCC(C)(C)[N+](=O)[O-]:

conformer  shape                                                                       relative energy (kJ/mol)
1          C1-C2-N4-C5 -178°; C2-N4-C5-C6 -101°; N4-C5-C6-C7 -179°; C5-C6-N9-O10 176°  0.0
2          C1-C2-N4-C5 -178°; C2-N4-C5-C6 99°; N4-C5-C6-C7 -179°; C5-C6-N9-O10 -179°   0.2
3          C1-C2-N4-C5 -177°; C2-N4-C5-C6 -101°; N4-C5-C6-C7 55°; C5-C6-N9-O10 175°    0.2
4          C1-C2-N4-C5 175°; C2-N4-C5-C6 100°; N4-C5-C6-C7 62°; C5-C6-N9-O10 123°      14.2
5          C1-C2-N4-C5 -175°; C2-N4-C5-C6 -100°; N4-C5-C6-C7 -64°; C5-C6-N9-O10 7°     14.7

CC(C)c1cccc(C(=O)O)n1:

conformer  shape                                                                                   relative energy (kJ/mol)
1          C1-C2-C4-C5 118°; C7-C8-C9-O10 0°; C8-C9-O11-H23 0°; hydrogen bond O11-H···N12 1.97 Å   0.0
2          C1-C2-C4-C5 -101°; C7-C8-C9-O10 0°; C8-C9-O11-H23 0°; hydrogen bond O11-H···N12 1.97 Å  2.2
3          C1-C2-C4-C5 119°; C7-C8-C9-O10 0°; C8-C9-O11-H23 -180°                                  15.1
4          C1-C2-C4-C5 62°; C7-C8-C9-O10 0°; C8-C9-O11-H23 -180°                                   19.0
5          C1-C2-C4-C5 119°; C7-C8-C9-O10 180°; C8-C9-O11-H23 -180°                                19.9